# Calculated geometry (gas phase, Å, at the energy minimum)

## NC(N)CO, C2H8N2O

Rotational constants (GHz): 6.760, 4.291, 3.491

13
NC(N)CO C2H8N2O
N 1.167 0.681 -0.521
H -1.038 -1.568 0.631
H 1.395 1.640 -0.297
H 2.025 0.147 -0.535
O -0.932 -0.957 -1.297
H 0.723 -0.019 1.456
H -0.331 -0.390 -1.796
N -0.766 1.185 0.687
C 0.245 0.164 0.488
C -0.296 -1.157 -0.053
H -1.385 1.192 -0.116
H 0.524 -1.879 -0.142
H -1.330 0.960 1.495

## NC(N)Cc1ccccc1, C8H12N2

Rotational constants (GHz): 3.214, 0.750, 0.685

22
NC(N)Cc1ccccc1 C8H12N2
N -2.026 1.061 -0.358
C 1.330 -2.409 0.315
C 0.398 1.188 -0.471
C 0.999 -2.503 1.663
C 0.636 -0.087 0.286
H -0.391 2.511 -2.725
H 1.144 -3.433 2.194
H 0.235 -1.454 3.372
H 1.416 -1.142 -1.413
H 0.350 2.034 0.217
C -0.907 1.168 -1.277
H -1.951 0.220 0.200
C 1.149 -1.211 -0.365
H 1.221 1.363 -1.167
H -0.851 0.332 -1.987
H 1.732 -3.268 -0.204
H -0.087 0.671 2.154
H -1.170 3.167 -1.443
C 0.309 -0.194 1.638
N -1.141 2.366 -2.063
H -2.886 1.009 -0.889
C 0.489 -1.391 2.323